Computed isomers (isolated molecules, 298.15 K)

C7H11N2P (±0.5 kcal/mol):

isomer               ΔH relative to the lowest isomer listed (kcal/mol)
NC[P@@H]c1ccc(N)cc1  0.0
NC[P@@H]Cc1ccncc1    5.6
NCC[P@@H]c1ccncc1    7.4
CP(C)/C=C/C=N/CC#N   26.0

C16H26N3OP (±0.3 kcal/mol):

isomer                                        ΔH relative to the lowest isomer listed (kcal/mol)
CN(C)c1cnc(P(C)C)nc1CC[C@@H]1CC[C@@H](C=O)C1  0.0
CN(C)c1cnc(P(C)C)nc1CC[C@@H]1CC[C@H](C=O)C1   1.8

C11H19NO (±0.2 kcal/mol):

isomer                                   ΔH relative to the lowest isomer listed (kcal/mol)
C1C[C@@H]2C[C@@H]3CNCO[C@H]3C[C@H]2C1    0.0
C1C[C@@H]2C[C@@H]3CNCO[C@H]3C[C@@H]2C1   0.6
C1C[C@@H]2C[C@@H]3CNCO[C@@H]3C[C@@H]2C1  1.8
C1C[C@@H]2C[C@@H]3CNCO[C@@H]3C[C@H]2C1   7.3

C12H15NO2 (±0.2 kcal/mol):

isomer                          ΔH relative to the lowest isomer listed (kcal/mol)
C=C[C@@H](N)O/C=C\c1ccc(OC)cc1  0.0
C=C[C@@H](N)O/C=C/c1ccc(OC)cc1  1.3

C7H12O2 (±0.4 kcal/mol):

isomer           ΔH relative to the lowest isomer listed (kcal/mol)
C=C(/C=C/CO)COC  0.0
C=C(CO/C=C/C)OC  2.3
C=C(/C=C/OC)COC  5.5
C=COCC(=C)COC    8.5

C11H10O (±0.2 kcal/mol):

isomer                ΔH relative to the lowest isomer listed (kcal/mol)
C#CC/C=C/c1cccc(O)c1  0.0
C#CC/C=C\c1cccc(O)c1  1.5

C11H11NO3 (±0.2 kcal/mol):

isomer                            ΔH relative to the lowest isomer listed (kcal/mol)
C=C(CO/C=C\c1ccccc1)[N+](=O)[O-]  0.0
C=C(CO/C=C/c1ccccc1)[N+](=O)[O-]  0.1

C12H10O3S (±0.3 kcal/mol):

isomer                               ΔH relative to the lowest isomer listed (kcal/mol)
O=C1OC[C@@H](c2cccs2)[C@@H]1c1ccco1  0.0
O=C1OC[C@@H](c2cccs2)[C@H]1c1ccco1   0.2